## Calculated electron affinities of radicals (gas phase, 298.15 K, ±0.5 kcal/mol)

radical: anion, electron affinity (kcal/mol)
- [O]CN1CCOC(O)C1: [O-]CN1CCOC(O)C1, 57.4
- [O]C1CN(CO)CCO1: [O-]C1CN(CO)CCO1, 72.7